Heats of reaction, computed (isolated molecules, 298.15 K, ±0.05 eV)

reaction: heat of reaction (eV); Gibbs energy of reaction (eV)
O=S(=O)(NC1OCCC2NCCCCC21)c1nnnc2ncoc12 + chlorine, ClCl = O=S(=O)(NC1OCCC2NCCCCC21)c1nnnc2nc(Cl)oc12 + hydrogen chloride, Cl: -1.076; -1.036
O=S(=O)(NC1OCCC2NCCCCC21)c1nnnc2ncoc12 + nitric acid, O[N+](=O)[O-] = O=[N+]([O-])c1nc2nnnc(S(=O)(=O)NC3OCCC4NCCCCC43)c2o1 + water, O: -0.563; -0.505
O=S(=O)(NC1OCCC2NCCCCC21)c1nnnc2ncoc12 + chlorine, ClCl = O=S(=O)(NC1OCC(Cl)C2NCCCCC12)c1nnnc2ncoc12 + hydrogen chloride, Cl: -1.353; -1.305
O=S(=O)(NC1OCCC2NCCCCC21)c1nnnc2ncoc12 + chlorine, ClCl = O=S(=O)(NC1OCCC2NCC(Cl)CCC21)c1nnnc2ncoc12 + hydrogen chloride, Cl: -1.369; -1.325